Computed heats of reaction (gas phase, 298.15 K, ±3 kJ/mol)

{"reaction": "NCCc1cccc(S)c1 + chlorine (ClCl) → NC(Cl)Cc1cccc(S)c1 + hydrogen chloride (Cl)", "heat_of_reaction_kj_per_mol": -150, "gibbs_energy_of_reaction_kj_per_mol": -146}
{"reaction": "NCCc1cccc(S)c1 + nitric acid (O[N+](=O)[O-]) → NCCc1cc(S)ccc1[N+](=O)[O-] + water (O)", "heat_of_reaction_kj_per_mol": -118, "gibbs_energy_of_reaction_kj_per_mol": -110}
{"reaction": "NCCc1cccc(S)c1 + chlorine (ClCl) → NCC(Cl)c1cccc(S)c1 + hydrogen chloride (Cl)", "heat_of_reaction_kj_per_mol": -125, "gibbs_energy_of_reaction_kj_per_mol": -123}
{"reaction": "NCCc1cccc(S)c1 + methane (C) → ethylamine (CCN) + Cc1cccc(S)c1", "heat_of_reaction_kj_per_mol": 16, "gibbs_energy_of_reaction_kj_per_mol": 3}